Enthalpies of isomers (calculated, isolated molecules, 298.15 K, from a machine-learned potential, ±0.01 eV):

**C11H10O3**

isomer,enthalpy above the lowest of these (eV)
O=C(O)[C@H]1C=C[C@@H](c2ccco2)C=C1,0.000
O=C(O)[C@H]1C=C[C@H](c2ccco2)C=C1,0.008

**C16H17N**

isomer,enthalpy above the lowest of these (eV)
N#Cc1ccc([C@@H]2C=CCC[C@H]2C2CC2)cc1,0.000
N#Cc1ccc([C@@H]2C=CCC[C@@H]2C2CC2)cc1,0.034

**C9H13FN2O2**

isomer,enthalpy above the lowest of these (eV)
O[C@@]1(Cc2cnno2)CCCC[C@H]1F,0.000
O[C@@]1(Cc2cnno2)CCCC[C@@H]1F,0.003

**C15H22N4O2S**

isomer,enthalpy above the lowest of these (eV)
c1cc(NOCO[C@@H]2C[C@@H]3SC[C@@H]4CCCC[C@]43N2)ncn1,0.000
c1cc(NOCO[C@@H]2C[C@@H]3SC[C@H]4CCCC[C@]43N2)ncn1,0.009
c1cc(NOCO[C@@H]2C[C@@H]3SC[C@@H]4CCCC[C@@]43N2)ncn1,0.594
c1cc(NOCO[C@@H]2C[C@@H]3SC[C@H]4CCCC[C@@]43N2)ncn1,1.525

**C10H10O3**

isomer,enthalpy above the lowest of these (eV)
CC(=O)/C=C/[C@@H](C=O)c1ccco1,0.000
CC(=O)/C=C\[C@@H](C=O)c1ccco1,0.016

**C7H12FNO2**

isomer,enthalpy above the lowest of these (eV)
CC(=O)N[C@@H]1CCCO[C@@H]1F,0.000
CC(=O)N[C@@H]1CCCO[C@H]1F,0.045